# Computed proton affinities (isolated molecules, 298.15 K, from a machine-learned potential, ±1.9 kJ/mol)

## N#Cc1coc(Cl)n1

ion formed	atom	proton affinity (kJ/mol)
N#Cc1coc(Cl)[nH+]1	N	806
[NH+]#Cc1coc(Cl)n1	N	771

## C=CC[SiH2]CO

ion formed	atom	proton affinity (kJ/mol)
C=CC[SiH2]C[OH2+]	O	826

## C=CC(O)CC(=O)O

ion formed	atom	proton affinity (kJ/mol)
C=CC(O)CC(O)=[OH+]	O	855